Tautomeric equilibria, calculated (gas phase, 298.15 K, machine-learned potential, ±3 kJ/mol)

tautomer A: tautomer B; ΔH (A to B) (kJ/mol); ΔG (A to B) (kJ/mol); B at equilibrium (%)
CC(=O)OC1=CC(c2ccc(C)cc2)C1: C=C(O)OC1=CC(c2ccc(C)cc2)C1; 111; 112; <1
CC(=O)OC1=CC(c2ccc(Cl)cc2)C1: C=C(O)OC1=CC(c2ccc(Cl)cc2)C1; 111; 112; <1
CC(=O)OC1=CC(c2ccco2)C1: C=C(O)OC1=CC(c2ccco2)C1; 111; 113; <1